**Isomers, computed (gas phase, 298.15 K)**

**C10H13ClO2Si (±0.03 eV)**

isomer	relative enthalpy (eV)
CC(=O)O[C@@H](C[SiH3])c1ccc(Cl)cc1	0.000
O=C(Cc1ccc(Cl)cc1)C[C@@H](O)[SiH3]	0.715

**C12H19NO3 (±0.011 eV)**

isomer	relative enthalpy (eV)
C#C[C@@]1(OC)C[C@H](NC(C)=O)[C@@H](OCC)C1	0.000
C#C[C@]1(OC)C[C@H](NC(C)=O)[C@H](OCC)C1	0.012
C#C[C@@]1(OC)C[C@H](NC(C)=O)[C@H](OCC)C1	0.021
C#C[C@@]1(OC)C[C@@H](NC(C)=O)[C@H](OCC)C1	0.065

**C14H20N5OPS2 (±0.014 eV)**

isomer	relative enthalpy (eV)
C=C[C@@H]1C[C@@H](P(C)C)[C@@]1(NC)Oc1nnc(Sc2cn[nH]c2)s1	0.000
C=C[C@@H]1C[C@H](P(C)C)[C@@]1(NC)Oc1nnc(Sc2cn[nH]c2)s1	0.081
C=C[C@@H]1C[C@H](P(C)C)[C@]1(NC)Oc1nnc(Sc2cn[nH]c2)s1	0.095
C=C[C@@H]1C[C@@H](P(C)C)[C@]1(NC)Oc1nnc(Sc2cn[nH]c2)s1	0.104

**C11H15BrClN3O3S (±0.013 eV)**

isomer	relative enthalpy (eV)
C[C@H](C=O)c1nnc([C@@H](C)C[C@H](Cl)Br)nc1S(C)(=O)=O	0.000
C[C@@H](C=O)c1nnc([C@@H](C)C[C@@H](Cl)Br)nc1S(C)(=O)=O	0.041
C[C@H](C=O)c1nnc([C@@H](C)C[C@@H](Cl)Br)nc1S(C)(=O)=O	0.042
C[C@@H](C=O)c1nnc([C@@H](C)C[C@H](Cl)Br)nc1S(C)(=O)=O	0.044

**C2H6BBrO2 (±0.013 eV)**

isomer	relative enthalpy (eV)
C[C@@H](Br)B(O)O	0.000
OB(O)CCBr	0.041

**C11H14FN5O (±0.012 eV)**

isomer	relative enthalpy (eV)
CO/N=C\[C@@]1(C#Cc2cn[nH]n2)CC[C@H](F)NC1	0.000
CO/N=C/[C@@]1(C#Cc2cn[nH]n2)CC[C@@H](F)NC1	0.051
CO/N=C/[C@@]1(C#Cc2cn[nH]n2)CC[C@H](F)NC1	0.055
CO/N=C\[C@@]1(C#Cc2cn[nH]n2)CC[C@@H](F)NC1	0.059